**Isomers (calculated, gas phase, 298.15 K)**

C6H5NO3S (±2 kJ/mol):

isomer	relative enthalpy (kJ/mol)
C#Cc1cc(S(C)(=O)=O)no1	430
COC(=O)c1nc(C=O)cs1	81
CC(=O)Oc1nc(C=O)cs1	76
CC(=O)c1nc(C(=O)O)cs1	0

C7H14N2O2S (±0.9 kJ/mol):

isomer	relative enthalpy (kJ/mol)
CO[C@]1(NC(C)=O)C[C@H](N)CS1	2
CO[C@]1(NC(C)=O)C[C@@H](N)CS1	0

C6H9NO3 (±0.8 kJ/mol):

isomer	relative enthalpy (kJ/mol)
CC(=O)C(=O)/C=C/[C@H](N)O	2
CC(=O)C(=O)/C=C\[C@H](N)O	0

C8H21O2PSi (±2 kJ/mol):

isomer	relative enthalpy (kJ/mol)
CO[C@](O)(CP(C)C)[Si](C)(C)C	32
CO[C@](O)(C[Si](C)(C)C)P(C)C	25
CP(C)[C@H](O)[C@@H](O)C[Si](C)(C)C	0

C14H16O2 (±1.1 kJ/mol):

isomer	relative enthalpy (kJ/mol)
O=C(O)C[C@H]1CCC=C[C@H]1c1ccccc1	3
O=C(O)C[C@H]1CCC=C[C@@H]1c1ccccc1	0

C8H11BrO (±0.8 kJ/mol):

isomer	relative enthalpy (kJ/mol)
C=C/C=C\CO[C@H](Br)C=C	10
C=C/C=C/CO[C@H](Br)C=C	0

C11H17NO2 (±1 kJ/mol):

isomer	relative enthalpy (kJ/mol)
CC(=O)N[C@H]1CCC(=O)[C@H](C2CC2)C1	2
CC(=O)N[C@H]1CCC(=O)[C@@H](C2CC2)C1	0

C11H12O (±2 kJ/mol):

isomer	relative enthalpy (kJ/mol)
COCC#CCc1ccccc1	77
OCCCC#Cc1ccccc1	12
Cc1ccc(C#CCCO)cc1	0